Calculated positions (nm), molecules relaxed and distorted. Atoms in the order of the SMILES, hydrogens last

## O=C(Cc1ccc([N+](=O)[O-])cc1)SCC1CCC1

Relaxed:
atom x y z
O1 0.2092 0.1522 -0.0381
C2 0.2026 0.0489 -0.1000
C3 0.2680 -0.0796 -0.0521
C4 0.1763 -0.1438 0.0488
C5 0.0945 -0.2506 0.0124
C6 0.0058 -0.3063 0.1037
C7 0.0003 -0.2527 0.2313
N8 -0.0932 -0.3107 0.3285
O9 -0.1626 -0.4042 0.2914
O10 -0.0958 -0.2620 0.4405
C11 0.0799 -0.1462 0.2706
C12 0.1681 -0.0919 0.1781
S13 0.1107 0.0268 -0.2495
C14 0.0194 0.1829 -0.2544
C15 -0.1171 0.1696 -0.1911
C16 -0.2000 0.2983 -0.1692
C17 -0.2509 0.2365 -0.0372
C18 -0.1278 0.1431 -0.0392
H19 0.2857 -0.1468 -0.1360
H20 0.3631 -0.0527 -0.0065
H21 0.0997 -0.2904 -0.0880
H22 -0.0582 -0.3891 0.0776
H23 0.0720 -0.1076 0.3709
H24 0.2301 -0.0079 0.2059
H25 0.0807 0.2559 -0.2017
H26 0.0127 0.2115 -0.3593
H27 -0.1768 0.0960 -0.2455
H28 -0.1342 0.3831 -0.1497
H29 -0.2727 0.3262 -0.2451
H30 -0.2632 0.3023 0.0484
H31 -0.3430 0.1807 -0.0529
H32 -0.0434 0.1880 0.0132
H33 -0.1401 0.0402 -0.0061

241.2 kJ/mol higher:
atom x y z
O1 0.2104 0.1486 -0.0337
C2 0.1992 0.0499 -0.1018
C3 0.2669 -0.0805 -0.0597
C4 0.1723 -0.1433 0.0430
C5 0.0954 -0.2540 0.0128
C6 0.0101 -0.3027 0.0995
C7 0.0014 -0.2549 0.2327
N8 -0.0936 -0.3182 0.3231
O9 -0.1616 -0.4072 0.2869
O10 -0.0990 -0.2568 0.4361
C11 0.0859 -0.1452 0.2688
C12 0.1689 -0.0898 0.1776
S13 0.1105 0.0271 -0.2477
C14 0.0191 0.1795 -0.2507
C15 -0.1211 0.1666 -0.1884
C16 -0.2045 0.2882 -0.1590
C17 -0.2559 0.2332 -0.0403
C18 -0.1276 0.1421 -0.0434
H19 0.2823 -0.1518 -0.1331
H20 0.3609 -0.0573 -0.0026
H21 0.1061 -0.2915 -0.0880
H22 -0.0603 -0.3948 0.0803
H23 0.0741 -0.1077 0.3682
H24 0.2269 -0.0069 0.2030
H25 0.0816 0.2565 -0.2022
H26 0.0084 0.2086 -0.3641
H27 -0.1785 0.1053 -0.2376
H28 -0.1282 0.3822 -0.1551
H29 -0.2737 0.3273 -0.2398
H30 -0.2616 0.3029 0.0462
H31 -0.3377 0.1801 -0.0503
H32 -0.0472 0.1802 0.0199
H33 -0.1378 0.0428 -0.0085

## O=C(/C=C/c1ccc(F)cc1)CBr

Relaxed:
atom x y z
O1 -0.2885 0.1772 -0.1197
C2 -0.2755 0.1122 -0.0179
C3 -0.1502 0.0437 0.0197
C4 -0.0424 0.0530 -0.0596
C5 0.0888 -0.0069 -0.0370
C6 0.1161 -0.0914 0.0713
C7 0.2422 -0.1461 0.0889
C8 0.3413 -0.1157 -0.0031
F9 0.4631 -0.1687 0.0137
C10 0.3185 -0.0332 -0.1116
C11 0.1915 0.0206 -0.1277
C12 -0.3912 0.1017 0.0792
Br13 -0.4426 -0.0843 0.1021
H14 -0.1495 -0.0122 0.1122
H15 -0.0537 0.1115 -0.1503
H16 0.0383 -0.1155 0.1424
H17 0.2646 -0.2116 0.1718
H18 0.3985 -0.0123 -0.1810
H19 0.1714 0.0853 -0.2120
H20 -0.3636 0.1378 0.1780
H21 -0.4771 0.1548 0.0403

401.9 kJ/mol higher:
atom x y z
O1 -0.2882 0.1640 -0.1249
C2 -0.2690 0.1060 -0.0267
C3 -0.1443 0.0435 0.0187
C4 -0.0317 0.0512 -0.0709
C5 0.0931 0.0067 -0.0396
C6 0.1169 -0.1011 0.0767
C7 0.2526 -0.1468 0.0924
C8 0.3517 -0.1129 -0.0079
F9 0.4574 -0.1620 0.0143
C10 0.3132 -0.0381 -0.1066
C11 0.1836 0.0175 -0.1327
C12 -0.3981 0.0990 0.0772
Br13 -0.4524 -0.0687 0.1055
H14 -0.1495 -0.0053 0.1059
H15 -0.0494 0.1066 -0.1494
H16 0.0407 -0.1205 0.1542
H17 0.2601 -0.2010 0.1747
H18 0.3995 -0.0111 -0.1810
H19 0.1850 0.0893 -0.2050
H20 -0.3674 0.1480 0.1762
H21 -0.4709 0.1640 0.0390

## C[C@@H](CCO)OC(=O)C[C@H]1CO1

Relaxed:
atom x y z
C1 -0.2080 -0.2041 0.0062
C2 -0.0649 -0.1580 0.0229
C3 0.0279 -0.2153 -0.0822
C4 0.1731 -0.1685 -0.0740
O5 0.1982 -0.0485 -0.1443
O6 -0.0587 -0.0137 0.0103
C7 -0.0914 0.0574 0.1190
O8 -0.1277 0.0102 0.2235
C9 -0.0772 0.2058 0.0937
C10 0.0186 0.2364 -0.0174
C11 0.1226 0.3379 -0.0034
O12 0.1541 0.1987 0.0101
H13 -0.2452 -0.1750 -0.0919
H14 -0.2716 -0.1609 0.0831
H15 -0.2130 -0.3125 0.0143
H16 -0.0288 -0.1827 0.1228
H17 0.0249 -0.3239 -0.0706
H18 -0.0101 -0.1922 -0.1819
H19 0.2039 -0.1599 0.0307
H20 0.2365 -0.2439 -0.1202
H21 0.1796 0.0268 -0.0874
H22 -0.1764 0.2452 0.0702
H23 -0.0449 0.2514 0.1871
H24 -0.0136 0.2100 -0.1174
H25 0.1295 0.3943 0.0886
H26 0.1633 0.3851 -0.0918

33.2 kJ/mol higher:
atom x y z
C1 -0.2070 -0.2050 0.0079
C2 -0.0604 -0.1585 0.0259
C3 0.0302 -0.2128 -0.0817
C4 0.1734 -0.1669 -0.0753
O5 0.1998 -0.0463 -0.1460
O6 -0.0599 -0.0148 0.0117
C7 -0.0923 0.0569 0.1173
O8 -0.1250 0.0089 0.2228
C9 -0.0750 0.2031 0.0931
C10 0.0179 0.2333 -0.0162
C11 0.1247 0.3353 -0.0003
O12 0.1581 0.2016 0.0120
H13 -0.2475 -0.1797 -0.0952
H14 -0.2710 -0.1601 0.0834
H15 -0.2116 -0.3113 0.0133
H16 -0.0297 -0.1828 0.1222
H17 0.0221 -0.3215 -0.0704
H18 -0.0110 -0.1950 -0.1803
H19 0.2051 -0.1593 0.0315
H20 0.2358 -0.2440 -0.1211
H21 0.1770 0.0308 -0.0885
H22 -0.1776 0.2469 0.0700
H23 -0.0449 0.2480 0.1880
H24 -0.0139 0.2070 -0.1167
H25 0.1317 0.3973 0.0885
H26 0.1634 0.3846 -0.0918

## CC#C[C@@H](Br)Cc1ccc(C(F)(F)F)cc1

34.7 kJ/mol higher:
atom x y z
C1 -0.1661 -0.0757 -0.3602
C2 -0.2047 -0.0431 -0.2273
C3 -0.2337 -0.0086 -0.1140
C4 -0.2650 0.0276 0.0238
Br5 -0.4570 0.0035 0.0584
C6 -0.1870 -0.0494 0.1246
C7 -0.0394 -0.0188 0.1138
C8 0.0177 0.0941 0.1799
C9 0.1510 0.1200 0.1683
C10 0.2329 0.0394 0.0875
C11 0.3786 0.0717 0.0751
F12 0.4507 0.0158 0.1750
F13 0.4325 0.0245 -0.0401
F14 0.4065 0.2025 0.0837
C15 0.1757 -0.0697 0.0251
C16 0.0463 -0.1003 0.0361
H17 -0.2262 -0.1621 -0.3935
H18 -0.1831 0.0002 -0.4304
H19 -0.0621 -0.1064 -0.3685
H20 -0.2545 0.1366 0.0374
H21 -0.2229 -0.0217 0.2269
H22 -0.2029 -0.1559 0.1120
H23 -0.0467 0.1520 0.2426
H24 0.1947 0.2084 0.2188
H25 0.2451 -0.1318 -0.0370
H26 0.0037 -0.1851 -0.0156

Relaxed:
atom x y z
C1 -0.1671 -0.0765 -0.3622
C2 -0.2029 -0.0386 -0.2260
C3 -0.2325 -0.0066 -0.1135
C4 -0.2640 0.0300 0.0231
Br5 -0.4559 0.0015 0.0564
C6 -0.1841 -0.0491 0.1270
C7 -0.0371 -0.0193 0.1152
C8 0.0174 0.0914 0.1801
C9 0.1520 0.1226 0.1667
C10 0.2334 0.0424 0.0875
C11 0.3797 0.0730 0.0769
F12 0.4500 0.0144 0.1750
F13 0.4316 0.0301 -0.0386
F14 0.4041 0.2043 0.0852
C15 0.1808 -0.0686 0.0225
C16 0.0459 -0.0988 0.0363
H17 -0.2257 -0.1622 -0.3946
H18 -0.1858 0.0057 -0.4310
H19 -0.0617 -0.1028 -0.3681
H20 -0.2506 0.1368 0.0382
H21 -0.2203 -0.0214 0.2260
H22 -0.2035 -0.1552 0.1124
H23 -0.0460 0.1535 0.2421
H24 0.1935 0.2087 0.2170
H25 0.2446 -0.1305 -0.0387
H26 0.0044 -0.1844 -0.0151

## COc1ccc([C@@H]2CC[C@@H](F)C2)cc1

Relaxed:
atom x y z
C1 0.1539 -0.3716 0.3087
O2 0.1906 -0.3248 0.1805
C3 0.1216 -0.2179 0.1322
C4 0.1578 -0.1752 0.0042
C5 0.0933 -0.0675 -0.0537
C6 -0.0086 0.0013 0.0135
C7 -0.0783 0.1189 -0.0492
C8 -0.1523 0.0877 -0.1808
C9 -0.1574 0.2209 -0.2587
C10 -0.0751 0.3202 -0.1770
F11 -0.1617 0.3927 -0.0941
C12 0.0137 0.2348 -0.0892
C13 -0.0429 -0.0428 0.1406
C14 0.0207 -0.1516 0.2007
H15 0.2176 -0.4571 0.3287
H16 0.0493 -0.4030 0.3107
H17 0.1702 -0.2953 0.3850
H18 0.2365 -0.2281 -0.0477
H19 0.1229 -0.0365 -0.1531
H20 -0.1506 0.1578 0.0228
H21 -0.0962 0.0129 -0.2370
H22 -0.2511 0.0461 -0.1620
H23 -0.2583 0.2597 -0.2705
H24 -0.1145 0.2102 -0.3582
H25 -0.0219 0.3936 -0.2372
H26 0.0973 0.1976 -0.1489
H27 0.0539 0.2902 -0.0047
H28 -0.1211 0.0086 0.1949
H29 -0.0093 -0.1821 0.2998

29.7 kJ/mol higher:
atom x y z
C1 0.1474 -0.3631 0.3066
O2 0.1906 -0.3248 0.1805
C3 0.1216 -0.2179 0.1322
C4 0.1578 -0.1752 0.0042
C5 0.0933 -0.0675 -0.0537
C6 -0.0086 0.0013 0.0135
C7 -0.0783 0.1189 -0.0492
C8 -0.1523 0.0877 -0.1808
C9 -0.1574 0.2209 -0.2587
C10 -0.0751 0.3202 -0.1770
F11 -0.1617 0.3927 -0.0941
C12 0.0137 0.2348 -0.0892
C13 -0.0429 -0.0428 0.1406
C14 0.0207 -0.1516 0.2007
H15 0.2176 -0.4571 0.3287
H16 0.0493 -0.4030 0.3107
H17 0.1702 -0.2953 0.3850
H18 0.2365 -0.2281 -0.0477
H19 0.1229 -0.0365 -0.1531
H20 -0.1506 0.1578 0.0228
H21 -0.0962 0.0129 -0.2370
H22 -0.2511 0.0461 -0.1620
H23 -0.2583 0.2597 -0.2705
H24 -0.1145 0.2102 -0.3582
H25 -0.0219 0.3936 -0.2372
H26 0.0973 0.1976 -0.1489
H27 0.0539 0.2902 -0.0047
H28 -0.1211 0.0086 0.1949
H29 -0.0093 -0.1821 0.2998

## CS[C@@H](CN)CC(=O)O

115.3 kJ/mol higher:
atom x y z
C1 -0.0517 -0.2584 -0.0556
S2 0.0719 -0.1568 0.0366
C3 -0.0377 -0.0059 0.0743
C4 0.0429 0.0912 0.1587
N5 0.1583 0.1371 0.0840
C6 -0.1095 0.0530 -0.0531
C7 -0.0208 0.0662 -0.1785
O8 -0.0719 0.0103 -0.2780
O9 0.0834 0.1415 -0.1728
H10 0.0092 -0.3490 -0.0748
H11 -0.1314 -0.2786 0.0075
H12 -0.0777 -0.2067 -0.1513
H13 -0.1148 -0.0457 0.1368
H14 -0.0127 0.1711 0.1912
H15 0.0788 0.0317 0.2469
H16 0.2299 0.0827 0.0645
H17 0.1954 0.2231 0.1376
H18 -0.1404 0.1491 -0.0159
H19 -0.1958 -0.0083 -0.0695
H20 0.1073 0.1620 -0.0845

Relaxed:
atom x y z
C1 -0.0473 -0.2556 -0.0556
S2 0.0699 -0.1518 0.0337
C3 -0.0370 -0.0107 0.0742
C4 0.0435 0.0874 0.1587
N5 0.1555 0.1457 0.0841
C6 -0.1058 0.0522 -0.0481
C7 -0.0264 0.0606 -0.1780
O8 -0.0645 0.0056 -0.2781
O9 0.0830 0.1363 -0.1776
H10 0.0041 -0.3492 -0.0759
H11 -0.1345 -0.2760 0.0063
H12 -0.0766 -0.2095 -0.1496
H13 -0.1162 -0.0487 0.1391
H14 -0.0229 0.1689 0.1875
H15 0.0760 0.0369 0.2501
H16 0.2296 0.0775 0.0735
H17 0.1945 0.2242 0.1345
H18 -0.1386 0.1531 -0.0215
H19 -0.1947 -0.0053 -0.0726
H20 0.1080 0.1585 -0.0846